Bond strengths (calculated, gas phase, 298.15 K, from a machine-learned potential, ±0.5 kcal/mol):

CCCC(O)CC(C)=O:

bond,radicals formed,bond dissociation enthalpy (kcal/mol)
C-C,[CH3] + [CH2]CC(O)CC(C)=O,89.3
C-C,[CH2]C + [CH2]C(O)CC(C)=O,89.8
C-C,[CH2]CC + CC(=O)C[CH]O,86.3
C-O,CCC[CH]CC(C)=O + [OH],98.2
C-C,CCC[CH]O + [CH2]C(C)=O,83.9
C-C,[CH2]C(O)CCC + C[C]=O,86.7
C-C,CCCC(O)C[C]=O + [CH3],85.7
C-H,[CH2]CCC(O)CC(C)=O + [H],101.4
C-H,C[CH]CC(O)CC(C)=O + [H],98.9
C-H,CC[CH]C(O)CC(C)=O + [H],100.4
C-H,CCC[C](O)CC(C)=O + [H],93.8
O-H,CCCC([O])CC(C)=O + [H],108.0
C-H,CCCC(O)[CH]C(C)=O + [H],94.2
C-H,[CH2]C(=O)CC(O)CCC + [H],96.3

CCCC(O)CC(C)C:

bond,radicals formed,bond dissociation enthalpy (kcal/mol)
C-C,[CH3] + [CH2]CC(O)CC(C)C,88.2
C-C,[CH2]C + [CH2]C(O)CC(C)C,88.7
C-C,[CH2]CC + CC(C)C[CH]O,85.7
C-O,CCC[CH]CC(C)C + [OH],95.2
C-C,CCC[CH]O + [CH2]C(C)C,86.0
C-C,[CH2]C(O)CCC + C[CH]C,87.5
C-C,C[CH]CC(O)CCC + [CH3],87.3
C-H,[CH2]CCC(O)CC(C)C + [H],101.3
C-H,C[CH]CC(O)CC(C)C + [H],98.5
C-H,CC[CH]C(O)CC(C)C + [H],99.3
C-H,CCC[C](O)CC(C)C + [H],94.0
O-H,CCCC([O])CC(C)C + [H],105.3
C-H,CCCC(O)[CH]C(C)C + [H],99.4
C-H,CCCC(O)C[C](C)C + [H],96.5
C-H,[CH2]C(C)CC(O)CCC + [H],101.7

CCCC(O)CC=[N+]=[N-]:

bond,radicals formed,bond dissociation enthalpy (kcal/mol)
C-C,[CH3] + [CH2]CC(O)CC=[N+]=[N-],89.5
C-C,[CH2]C + [CH2]C(O)CC=[N+]=[N-],89.9
C-C,[CH2]CC + [N-]=[N+]=CC[CH]O,86.7
C-O,CCC[CH]CC=[N+]=[N-] + [OH],96.9
C-C,CCC[CH]O + [CH2]C=[N+]=[N-],69.7
C-C,[CH2]C(O)CCC + [CH]=[N+]=[N-],87.6
C-H,[CH2]CCC(O)CC=[N+]=[N-] + [H],101.8
C-H,C[CH]CC(O)CC=[N+]=[N-] + [H],99.1
C-H,CC[CH]C(O)CC=[N+]=[N-] + [H],100.4
C-H,CCC[C](O)CC=[N+]=[N-] + [H],94.1
O-H,CCCC([O])CC=[N+]=[N-] + [H],107.3
C-H,CCCC(O)[CH]C=[N+]=[N-] + [H],75.6
C-H,CCCC(O)C[C]=[N+]=[N-] + [H],94.7

CCCC(O)CCN:

bond,radicals formed,bond dissociation enthalpy (kcal/mol)
C-C,[CH3] + [CH2]CC(O)CCN,89.4
C-C,[CH2]C + [CH2]C(O)CCN,89.6
C-C,[CH2]CC + NCC[CH]O,84.7
C-O,CCC[CH]CCN + [OH],98.9
C-C,CCC[CH]O + [CH2]CN,90.0
C-C,[CH2]C(O)CCC + [CH2]N,85.8
C-N,[CH2]CC(O)CCC + [NH2],88.0
C-H,[CH2]CCC(O)CCN + [H],101.3
C-H,C[CH]CC(O)CCN + [H],98.9
C-H,CC[CH]C(O)CCN + [H],100.6
C-H,CCC[C](O)CCN + [H],92.5
O-H,CCCC([O])CCN + [H],108.5
C-H,CCCC(O)[CH]CN + [H],101.0
C-H,CCCC(O)C[CH]N + [H],94.4
N-H,CCCC(O)CC[NH] + [H],100.5

CCCC(O)COC(C)=O:

bond,radicals formed,bond dissociation enthalpy (kcal/mol)
C-C,[CH3] + [CH2]CC(O)COC(C)=O,89.6
C-C,[CH2]C + [CH2]C(O)COC(C)=O,89.8
C-C,[CH2]CC + CC(=O)OC[CH]O,82.8
C-O,CCC[CH]COC(C)=O + [OH],96.8
C-C,CCC[CH]O + [CH2]OC(C)=O,87.5
C-O,[CH2]C(O)CCC + CC([O])=O,90.4
C-O,CCCC(O)C[O] + C[C]=O,99.9
C-C,CCCC(O)CO[C]=O + [CH3],94.4
C-H,[CH2]CCC(O)COC(C)=O + [H],101.5
C-H,C[CH]CC(O)COC(C)=O + [H],98.8
C-H,CC[CH]C(O)COC(C)=O + [H],100.4
C-H,CCC[C](O)COC(C)=O + [H],91.0
O-H,CCCC([O])COC(C)=O + [H],107.6
C-H,CCCC(O)[CH]OC(C)=O + [H],99.8
C-H,[CH2]C(=O)OCC(O)CCC + [H],98.5

CCCC(O)COS(C)(=O)=O:

bond,radicals formed,bond dissociation enthalpy (kcal/mol)
C-C,[CH3] + [CH2]CC(O)COS(C)(=O)=O,89.1
C-C,[CH2]C + [CH2]C(O)COS(C)(=O)=O,89.5
C-C,[CH2]CC + CS(=O)(=O)OC[CH]O,83.5
C-O,CCC[CH]COS(C)(=O)=O + [OH],97.2
C-C,CCC[CH]O + [CH2]OS(C)(=O)=O,89.3
C-O,[CH2]C(O)CCC + CS([O])(=O)=O,90.1
O-S,CCCC(O)C[O] + C[S](=O)=O,81.9
C-S,CCCC(O)CO[S](=O)=O + [CH3],79.4
C-H,[CH2]CCC(O)COS(C)(=O)=O + [H],101.1
C-H,C[CH]CC(O)COS(C)(=O)=O + [H],98.3
C-H,CC[CH]C(O)COS(C)(=O)=O + [H],100.1
C-H,CCC[C](O)COS(C)(=O)=O + [H],91.2
O-H,CCCC([O])COS(C)(=O)=O + [H],108.2
C-H,CCCC(O)[CH]OS(C)(=O)=O + [H],101.2
C-H,[CH2]S(=O)(=O)OCC(O)CCC + [H],105.5

CCCC(O)CS:

bond,radicals formed,bond dissociation enthalpy (kcal/mol)
C-C,[CH3] + [CH2]CC(O)CS,89.1
C-C,[CH2]C + [CH2]C(O)CS,89.3
C-C,[CH2]CC + O[CH]CS,85.6
C-O,CCC[CH]CS + [OH],96.0
C-C,CCC[CH]O + [CH2]S,82.3
C-S,[CH2]C(O)CCC + [SH],76.9
C-H,[CH2]CCC(O)CS + [H],101.0
C-H,C[CH]CC(O)CS + [H],98.4
C-H,CC[CH]C(O)CS + [H],99.9
C-H,CCC[C](O)CS + [H],93.1
O-H,CCCC([O])CS + [H],107.4
C-H,CCCC(O)[CH]S + [H],95.6
S-H,CCCC(O)C[S] + [H],86.9

CN(C)CC(O)CBr:

bond,radicals formed,bond dissociation enthalpy (kcal/mol)
C-N,[CH3] + C[N]CC(O)CBr,77.9
C-N,C[N]C + [CH2]C(O)CBr,81.3
C-C,[CH2]N(C)C + O[CH]CBr,76.6
C-O,CN(C)C[CH]CBr + [OH],93.9
C-C,CN(C)C[CH]O + [CH2]Br,85.6
C-Br,[CH2]C(O)CN(C)C + [Br],71.9
C-H,[CH2]N(C)CC(O)CBr + [H],93.8
C-H,CN(C)[CH]C(O)CBr + [H],93.6
C-H,CN(C)C[C](O)CBr + [H],87.1
O-H,CN(C)CC([O])CBr + [H],106.5
C-H,CN(C)CC(O)[CH]Br + [H],99.9